Tautomeric equilibria (computed, gas phase, 298.15 K, ±0.4 kcal/mol)

| tautomer A | tautomer B | ΔH (A to B) (kcal/mol) | ΔG (A to B) (kcal/mol) |
| --- | --- | --- | --- |
| C#Cc1sc(O)cc1F | C#CC1=C(F)CC(=O)S1 | -3.8 | -3.9 |